Relaxed molecules, calculated positions (Å). Atoms in no particular order

atom x y z
H1 -0.323 -1.035 3.149
S2 -0.332 1.469 -0.758
C3 -2.897 0.644 -0.795
H4 -0.069 1.182 2.170
Cl5 -4.165 -0.515 -0.931
C6 0.132 -0.912 2.177
C7 0.873 0.560 0.304
H8 3.023 0.129 -1.128
H9 -1.321 -0.759 -0.773
H10 1.700 1.275 0.383
C11 -1.617 0.282 -0.754
H12 -3.235 1.669 -0.764
C13 0.275 0.299 1.646
C14 2.139 -0.456 -1.395
H15 2.444 -1.447 -1.715
O16 1.299 -0.634 -0.268
H17 1.607 0.046 -2.204
H18 0.467 -1.795 1.653

Bonds of each atom but hydrogen, with their lengths:
S2: C7 1.846, C11 1.749
C3: Cl5 1.723, C11 1.331, H12 1.080
Cl5: C3 1.723
C6: H1 1.080, C13 1.330, H18 1.080
C7: S2 1.846, H10 1.096, C13 1.492, O16 1.391
C11: S2 1.749, C3 1.331, H9 1.082
C13: H4 1.083, C6 1.330, C7 1.492
C14: H8 1.093, H15 1.085, O16 1.417, H17 1.091
O16: C7 1.391, C14 1.417

Double bonds: C3=C11, C6=C13

SMILES: C=C[C@@H](OC)S/C=C/Cl

Atoms in the order of the SMILES: C6, C13, C7, O16, C14, S2, C11, C3, Cl5


atom x y z
O1 0.051 1.992 0.597
C2 1.638 -2.503 0.217
C3 -2.253 3.911 -2.885
N4 -1.391 1.768 -2.134
H5 1.843 -3.438 4.081
H6 1.716 -5.157 3.648
C7 -1.890 2.970 -1.771
H8 2.157 -3.284 -0.318
C9 1.284 1.411 -1.341
C10 1.306 -2.715 1.558
H11 -2.007 3.520 -3.869
H12 -1.861 0.632 -0.449
C13 0.657 -0.298 0.315
N14 2.044 1.725 -2.154
O15 1.668 -3.918 2.071
H16 0.393 -1.853 3.311
O17 -2.049 3.274 -0.593
H18 0.272 -4.122 3.593
H19 -1.162 1.616 -3.100
C20 0.239 0.994 -0.367
H21 -0.950 -0.201 -1.718
H22 -0.160 0.270 2.201
C23 0.652 -1.717 2.273
C24 1.350 -4.159 3.427
H25 -3.322 4.107 -2.831
H26 1.603 -1.147 -1.426
C27 0.332 -0.513 1.644
C28 -1.055 0.735 -1.175
C29 1.317 -1.306 -0.393
H30 -0.694 2.555 0.313
H31 -1.732 4.851 -2.725

Bonds of each atom but hydrogen, with their lengths:
O1: C20 1.400, H30 0.976
C2: H8 1.080, C10 1.398, C29 1.381
C3: C7 1.503, H11 1.087, H25 1.088, H31 1.087
N4: C7 1.351, H19 1.004, C28 1.449
C7: C3 1.503, N4 1.351, O17 1.227
C9: N14 1.156, C20 1.488
C10: C2 1.398, O15 1.357, C23 1.391
C13: C20 1.520, C27 1.385, C29 1.397
N14: C9 1.156
O15: C10 1.357, C24 1.413
O17: C7 1.227
C20: O1 1.400, C9 1.488, C13 1.520, C28 1.547
C23: C10 1.391, H16 1.078, C27 1.396
C24: H5 1.091, H6 1.086, O15 1.413, H18 1.091
C27: C13 1.385, H22 1.080, C23 1.396
C28: N4 1.449, H12 1.090, C20 1.547, H21 1.087
C29: C2 1.381, C13 1.397, H26 1.084

Double bond: C7=O17
Triple bond: C9#N14
Aromatic bonds: C2:C10, C2:C29, C10:C23, C13:C27, C13:C29, C23:C27

SMILES: COc1ccc([C@@](O)(C#N)CNC(C)=O)cc1

Atoms in the order of the SMILES: C24, O15, C10, C23, C27, C13, C20, O1, C9, N14, C28, N4, C7, C3, O17, C29, C2


atom x y z
O1 -2.856 1.604 -2.347
H2 1.384 -1.524 0.121
C3 -2.512 0.092 -0.625
O4 -0.157 0.218 -1.058
O5 -2.654 -0.503 -2.845
C6 0.995 -1.122 1.053
H7 2.820 0.600 -0.347
H8 -2.804 0.958 -0.036
S9 -0.795 -1.222 1.048
C10 -1.046 -0.218 -0.374
C11 1.518 0.295 1.286
H12 3.272 1.496 1.123
O13 0.869 1.126 1.871
H14 1.335 -1.757 1.873
N15 -2.694 0.431 -2.062
H16 3.572 -0.261 0.990
C17 2.892 0.554 0.740
H18 -3.141 -0.766 -0.408

Bonds of each atom but hydrogen, with their lengths:
O1: N15 1.218
C3: H8 1.087, C10 1.519, N15 1.488, H18 1.086
O4: C10 1.203
O5: N15 1.219
C6: H2 1.087, S9 1.793, C11 1.528, H14 1.091
S9: C6 1.793, C10 1.759
C10: C3 1.519, O4 1.203, S9 1.759
C11: C6 1.528, O13 1.206, C17 1.501
O13: C11 1.206
N15: O1 1.218, C3 1.488, O5 1.219
C17: H7 1.090, C11 1.501, H12 1.086, H16 1.090

Double bonds: O4=C10, O5=N15, C11=O13

SMILES: CC(=O)CSC(=O)C[N+](=O)[O-]

Atoms in the order of the SMILES: C17, C11, O13, C6, S9, C10, O4, C3, N15, O5, O1